Heats of reaction (calculated, gas phase, 298.15 K, machine-learned potential, ±4 kJ/mol)

reaction: type, ΔH (kJ/mol), ΔG (kJ/mol)
NC(=O)CNS(=O)(=O)c1cccc(Cl)c1 + C = CCNS(=O)(=O)c1cccc(Cl)c1 + NC=O: exchange of groups with methane, 34.3, 22.9
NC(=O)CNS(=O)(=O)c1cccc(Cl)c1 + O[N+](=O)[O-] = NC(=O)CNS(=O)(=O)c1cccc(Cl)c1[N+](=O)[O-] + O: nitration of the aromatic ring with nitric acid, -84.4, -75.9
NC(=O)CNS(=O)(=O)c1cccc(Cl)c1 + ClCl = NC(=O)CNS(=O)(=O)c1cc(Cl)ccc1Cl + Cl: chlorination of the aromatic ring, -108.0, -103.8
NC(=O)CNS(=O)(=O)c1cccc(Cl)c1 + O = N + O=C(O)CNS(=O)(=O)c1cccc(Cl)c1: hydrolysis of the C(=O)-N bond, 13.2, 14.7
NC(=O)CNS(=O)(=O)c1cccc(Cl)c1 + ClCl = NC(=O)CNS(=O)(=O)c1ccc(Cl)c(Cl)c1 + Cl: chlorination of the aromatic ring, -108.7, -105.6
NC(=O)CNS(=O)(=O)c1cccc(Cl)c1 + ClCl = NC(=O)C(Cl)NS(=O)(=O)c1cccc(Cl)c1 + Cl: chlorination of a saturated carbon, -114.6, -109.8
NC(=O)CNS(=O)(=O)c1cccc(Cl)c1 + C = CC(N)=O + CNS(=O)(=O)c1cccc(Cl)c1: exchange of groups with methane, 18.0, 1.7
NC(=O)CNS(=O)(=O)c1cccc(Cl)c1 + O[N+](=O)[O-] = NC(=O)CNS(=O)(=O)c1ccc([N+](=O)[O-])c(Cl)c1 + O: nitration of the aromatic ring with nitric acid, -92.2, -86.0
NC(=O)CNS(=O)(=O)c1cccc(O)c1 + O[N+](=O)[O-] = NC(=O)CNS(=O)(=O)c1ccc([N+](=O)[O-])c(O)c1 + O: nitration of the aromatic ring with nitric acid, -132.8, -124.6
NC(=O)CNS(=O)(=O)c1cccc(O)c1 + ClCl = NC(=O)CNS(=O)(=O)c1cc(O)cc(Cl)c1 + Cl: chlorination of the aromatic ring, -117.3, -111.7
NC(=O)CNS(=O)(=O)c1cccc(O)c1 + O[N+](=O)[O-] = NC(=O)CNS(=O)(=O)c1cc(O)ccc1[N+](=O)[O-] + O: nitration of the aromatic ring with nitric acid, -104.8, -95.9
NC(=O)CNS(=O)(=O)c1cccc(O)c1 + ClCl = NC(=O)C(Cl)NS(=O)(=O)c1cccc(O)c1 + Cl: chlorination of a saturated carbon, -106.7, -101.5
NC(=O)CNS(=O)(=O)c1cccc(O)c1 + O = N + O=C(O)CNS(=O)(=O)c1cccc(O)c1: hydrolysis of the C(=O)-N bond, 6.2, 7.6
NC(=O)CNS(=O)(=O)c1cccc(O)c1 + C = CCNS(=O)(=O)c1cccc(O)c1 + NC=O: exchange of groups with methane, 34.3, 22.3
NC(=O)CNS(=O)(=O)c1cccc(O)c1 + ClCl = NC(=O)CNS(=O)(=O)c1cccc(O)c1Cl + Cl: chlorination of the aromatic ring, -115.8, -111.3
NC(=O)CNS(=O)(=O)c1cccc(O)c1 + C = CC(N)=O + CNS(=O)(=O)c1cccc(O)c1: exchange of groups with methane, 17.7, 1.1
NC(=O)CNS(=O)(=O)c1cccc(S)c1 + C = CCNS(=O)(=O)c1cccc(S)c1 + NC=O: exchange of groups with methane, 36.0, 23.6
NC(=O)CNS(=O)(=O)c1cccc(S)c1 + ClCl = NC(=O)C(Cl)NS(=O)(=O)c1cccc(S)c1 + Cl: chlorination of a saturated carbon, -112.2, -108.5
NC(=O)CNS(=O)(=O)c1cccc(S)c1 + O[N+](=O)[O-] = NC(=O)CNS(=O)(=O)c1cc(S)cc([N+](=O)[O-])c1 + O: nitration of the aromatic ring with nitric acid, -117.6, -111.3
NC(=O)CNS(=O)(=O)c1cccc(S)c1 + O[N+](=O)[O-] = NC(=O)CNS(=O)(=O)c1cc(S)ccc1[N+](=O)[O-] + O: nitration of the aromatic ring with nitric acid, -99.7, -91.9
NC(=O)CNS(=O)(=O)c1cccc(S)c1 + O = N + O=C(O)CNS(=O)(=O)c1cccc(S)c1: hydrolysis of the C(=O)-N bond, 12.7, 15.3
NC(=O)CNS(=O)(=O)c1cccc(S)c1 + ClCl = NC(=O)CNS(=O)(=O)c1cc(S)cc(Cl)c1 + Cl: chlorination of the aromatic ring, -118.4, -115.3
NC(=O)CNS(=O)(=O)c1cccc(S)c1 + ClCl = NC(=O)CNS(=O)(=O)c1cccc(S)c1Cl + Cl: chlorination of the aromatic ring, -106.6, -103.5
NC(=O)CNS(=O)(=O)c1cccc(S)c1 + C = CC(N)=O + CNS(=O)(=O)c1cccc(S)c1: exchange of groups with methane, 19.5, 2.4
NC(=O)c1cccc(S(=O)(=O)NCC(=O)O)c1 + O = N + O=C(O)CNS(=O)(=O)c1cccc(C(=O)O)c1: hydrolysis of the C(=O)-N bond, 5.5, 3.3
NC(=O)c1cccc(S(=O)(=O)NCC(=O)O)c1 + CO = COC(=O)CNS(=O)(=O)c1cccc(C(N)=O)c1 + O: esterification with methanol, -25.7, -21.6
NC(=O)c1cccc(S(=O)(=O)NCC(=O)O)c1 + C = CC(=O)O + CNS(=O)(=O)c1cccc(C(N)=O)c1: exchange of groups with methane, 14.2, -3.1
NC(=O)c1cccc(S(=O)(=O)NCC(=O)O)c1 + CN = CNC(=O)CNS(=O)(=O)c1cccc(C(N)=O)c1 + O: condensation of the acid with methylamine, -26.0, -26.7
NC(=O)c1cccc(S(=O)(=O)NCC(=O)O)c1 = CNS(=O)(=O)c1cccc(C(N)=O)c1 + O=C=O: loss of carbon dioxide, -23.8, -74.6
NC(=O)c1cccc(S(=O)(=O)NCC(=O)O)c1 + O[N+](=O)[O-] = NC(=O)c1cccc(S(=O)(=O)NCC(=O)O)c1[N+](=O)[O-] + O: nitration of the aromatic ring with nitric acid, -83.9, -78.1
NC(=O)c1cccc(S(=O)(=O)NCC(=O)O)c1 + ClCl = NC(=O)c1cccc(S(=O)(=O)NC(Cl)C(=O)O)c1 + Cl: chlorination of a saturated carbon, -106.5, -101.2
NC(=O)c1cccc(S(=O)(=O)NCC(=O)O)c1 + ClCl = NC(=O)c1cc(Cl)cc(S(=O)(=O)NCC(=O)O)c1 + Cl: chlorination of the aromatic ring, -108.0, -109.6
NC(=O)c1cccc(S(=O)(=O)NCC(F)(F)F)c1 + C = CC(F)(F)F + CNS(=O)(=O)c1cccc(C(N)=O)c1: exchange of groups with methane, -4.4, -13.5
NC(=O)c1cccc(S(=O)(=O)NCC(F)(F)F)c1 + O = N + O=C(O)c1cccc(S(=O)(=O)NCC(F)(F)F)c1: hydrolysis of the C(=O)-N bond, 1.9, 2.6
NC(=O)c1cccc(S(=O)(=O)NCC(F)(F)F)c1 + ClCl = NC(=O)c1cccc(S(=O)(=O)NCC(F)(F)F)c1Cl + Cl: chlorination of the aromatic ring, -99.1, -94.6
NC(=O)c1cccc(S(=O)(=O)NCC(F)(F)F)c1 + O[N+](=O)[O-] = NC(=O)c1ccc([N+](=O)[O-])c(S(=O)(=O)NCC(F)(F)F)c1 + O: nitration of the aromatic ring with nitric acid, -102.7, -93.7
NC(=O)c1cccc(S(=O)(=O)NCC(F)(F)F)c1 + ClCl = NC(=O)c1cccc(S(=O)(=O)NC(Cl)C(F)(F)F)c1 + Cl: chlorination of a saturated carbon, -108.7, -104.3
NC(=O)c1cccc(S(=O)(=O)NCC(F)(F)F)c1 + ClCl = NC(=O)c1cc(S(=O)(=O)NCC(F)(F)F)ccc1Cl + Cl: chlorination of the aromatic ring, -108.0, -104.6
NC(=O)c1cccc(S(=O)(=O)NCC(F)(F)F)c1 + O[N+](=O)[O-] = NC(=O)c1cccc(S(=O)(=O)NCC(F)(F)F)c1[N+](=O)[O-] + O: nitration of the aromatic ring with nitric acid, -89.2, -79.8
NC(=O)c1cccc(S(=O)(=O)NCC(F)(F)F)c1 + C = CCNS(=O)(=O)c1cccc(C(N)=O)c1 + FC(F)F: exchange of groups with methane, 21.9, 12.5
NC(=O)c1cccc(S(=O)(=O)NCC2CC2)c1 + C = CC1CC1 + CNS(=O)(=O)c1cccc(C(N)=O)c1: exchange of groups with methane, 23.1, 11.8
NC(=O)c1cccc(S(=O)(=O)NCC2CC2)c1 + ClCl = NC(=O)c1cc(S(=O)(=O)NCC2CC2)ccc1Cl + Cl: chlorination of the aromatic ring, -107.8, -105.2
NC(=O)c1cccc(S(=O)(=O)NCC2CC2)c1 + [H][H] = CCCCNS(=O)(=O)c1cccc(C(N)=O)c1: opening of the three-membered ring with hydrogen, -148.5, -116.3
NC(=O)c1cccc(S(=O)(=O)NCC2CC2)c1 + ClCl = NC(=O)c1cccc(S(=O)(=O)NCC2CC2)c1Cl + Cl: chlorination of the aromatic ring, -97.4, -92.8
NC(=O)c1cccc(S(=O)(=O)NCC2CC2)c1 + ClCl = NC(=O)c1cccc(S(=O)(=O)NCC2CC2Cl)c1 + Cl: chlorination of a saturated carbon, -113.5, -110.0
NC(=O)c1cccc(S(=O)(=O)NCC2CC2)c1 + C = Cc1cccc(S(=O)(=O)NCC2CC2)c1 + NC=O: exchange of groups with methane, 33.4, 19.3
NC(=O)c1cccc(S(=O)(=O)NCC2CC2)c1 + O = N + O=C(O)c1cccc(S(=O)(=O)NCC2CC2)c1: hydrolysis of the C(=O)-N bond, 3.6, 4.1
NC(=O)c1cccc(S(=O)(=O)NCC2CC2)c1 + O[N+](=O)[O-] = NC(=O)c1cccc(S(=O)(=O)NCC2CC2)c1[N+](=O)[O-] + O: nitration of the aromatic ring with nitric acid, -88.8, -79.8